# Geometry and vibrations of C#C[C@@H]1Cc2ncncc2[C@@H](O[C@]2(C)CCCS2)C[C@@H]1P(C)C, C18H25N2OPS (calculated, gas phase, Å, at the energy minimum)

48
C#C[C@@H]1Cc2ncncc2[C@@H](O[C@]2(C)CCCS2)C[C@@H]1P(C)C
C 2.15 3.40 1.98
C 1.84 2.24 2.03
C 1.47 0.82 2.05
C 2.32 0.01 1.05
C 2.41 0.62 -0.32
N 3.63 0.97 -0.74
C 3.72 1.56 -1.93
N 2.72 1.85 -2.76
C 1.51 1.48 -2.33
C 1.28 0.84 -1.12
C -0.11 0.45 -0.71
O -0.20 -0.96 -0.51
C -0.96 -1.72 -1.43
C -0.97 -3.12 -0.85
C -0.41 -1.68 -2.86
C -1.57 -1.88 -3.82
C -2.66 -0.91 -3.36
S -2.70 -1.09 -1.56
C -0.61 1.15 0.55
C -0.05 0.61 1.86
P -1.03 1.37 3.26
C -0.26 0.51 4.69
C -2.54 0.33 3.12
H 2.42 4.43 1.95
H 1.72 0.42 3.03
H 3.34 -0.06 1.43
H 1.89 -0.99 0.97
H 4.71 1.84 -2.25
H 0.68 1.70 -2.99
H -0.79 0.74 -1.52
H 0.06 -3.45 -0.70
H -1.49 -3.13 0.11
H -1.47 -3.80 -1.52
H 0.37 -2.43 -2.97
H 0.04 -0.71 -3.04
H -1.27 -1.68 -4.86
H -1.94 -2.90 -3.77
H -3.64 -1.16 -3.76
H -2.41 0.11 -3.63
H -1.69 1.04 0.56
H -0.39 2.22 0.47
H -0.22 -0.47 1.90
H -0.92 0.62 5.55
H 0.69 0.97 4.95
H -0.11 -0.55 4.50
H -3.12 0.60 2.24
H -3.16 0.50 4.00
H -2.29 -0.74 3.07

Frequencies (harmonic, cm-1): 18, 34, 39, 48, 59, 67, 82, 100, 126, 133, 146, 173, 191, 206, 226, 242, 244, 263, 267, 274, 278, 295, 298, 329, 336, 362, 372, 392, 407, 444, 477, 504, 525, 546, 566, 593, 612, 631, 650, 652, 656, 689, 705, 717, 724, 733, 792, 820, 821, 829, 847, 864, 867, 878, 915, 920, 921, 941, 950, 963, 966, 981, 991, 1007, 1016, 1044, 1048, 1059, 1071, 1092, 1119, 1125, 1146, 1183, 1184, 1200, 1212, 1212, 1229, 1243, 1250, 1264, 1276, 1286, 1300, 1303, 1314, 1328, 1341, 1343, 1345, 1364, 1369, 1389, 1398, 1407, 1413, 1437, 1465, 1470, 1474, 1476, 1478, 1482, 1486, 1488, 1490, 1495, 1500, 1505, 1604, 1627, 2170, 3018, 3022, 3028, 3031, 3040, 3041, 3050, 3050, 3051, 3059, 3059, 3086, 3098, 3107, 3109, 3112, 3122, 3124, 3126, 3126, 3128, 3138, 3142, 3189, 3460
Zero-point energy: 1051 kJ/mol
Entropy at 298.15 K (vibrations below 60 cm^-1 counted as 60): 672.3 J/(mol K)
Rotational constants (GHz): 0.274, 0.202, 0.134